Isomers, calculated (isolated molecules, 298.15 K)

C8H16N2O3S (±3 kJ/mol):

isomer: enthalpy above the lowest of these (kJ/mol)
NC(=O)[C@H]1CCC[C@H](CS(N)(=O)=O)C1: 0.0
CS[C@H](COC(C)=O)C(=O)NCCN: 41.0
CC(=O)N[C@H]1CCC[C@H](S(C)(=O)=O)N1: 51.7
CC(=O)NC1CCN(S(C)(=O)=O)CC1: 52.9
CC(=O)OCNC(=O)[C@H](S)CN(C)C: 58.2
COC(=O)[C@]1(N)N[C@H](O)S[C@H](C)[C@H]1C: 75.5
NS(=O)(=O)[C@H]1CC[C@@H]2COCN[C@H]2C1: 97.8
NS(=O)(=O)[C@H]1CN[C@@H]2COCC[C@H]2C1: 118.7
CC(=O)NN1CCC(S(C)(=O)=O)CC1: 158.7
CN(C)N1CC[C@H](S(C)(=O)=O)CC1=O: 194.8
CS(=O)(=O)[C@H]1N[C@@H]2CCN(CCO)[C@@H]21: 249.8
CNCO[C@H]1CSCC[C@H]([N+](=O)[O-])C1: 402.8

C6H6N2O4 (±2 kJ/mol):

O=C(O)Cc1cc(=O)[nH]c(=O)[nH]1: 0.0
COC(=O)c1cc(=O)[nH]c(=O)[nH]1: 48.8
COC(=O)c1cc(C(=O)O)[nH]n1: 151.9
CC(=O)Nc1ccc([N+](=O)[O-])o1: 469.8
N#CCC(=O)CCC(=O)[N+](=O)[O-]: 487.2

C8H17NO (±0.8 kJ/mol):

CC(C)[C@H]1CCC[C@@H](N)O1: 0.0
CC(C)[C@H]1CCC[C@H](N)O1: 11.0

C6H12OSi (±0.8 kJ/mol):

C=C([SiH3])/C=C/CCO: 0.0
C=C([SiH3])/C=C\CCO: 15.7